Geometry of COC[C@H]1COC(=O)[C@H]1c1ccccc1, C12H14O3 (computed, isolated molecules, Å, at the energy minimum)

Rotational constants (GHz): 0.788, 0.469, 0.356

29
COC[C@H]1COC(=O)[C@H]1c1ccccc1 C12H14O3
C -1.379 3.381 -0.587
O -0.540 2.488 -1.285
C -0.211 1.367 -0.498
C 0.690 0.470 -1.324
C 2.007 1.161 -1.657
O 2.867 0.908 -0.531
C 2.446 -0.185 0.147
O 3.025 -0.604 1.106
C 1.198 -0.742 -0.528
C 0.194 -1.415 0.367
C -0.727 -2.289 -0.211
C -1.722 -2.884 0.554
C -1.805 -2.613 1.916
C -0.887 -1.750 2.501
C 0.109 -1.153 1.733
H -2.316 2.896 -0.298
H -0.887 3.758 0.314
H -1.594 4.211 -1.253
H 0.300 1.685 0.422
H -1.116 0.827 -0.201
H 0.159 0.176 -2.228
H 1.909 2.236 -1.766
H 2.473 0.738 -2.548
H 1.573 -1.479 -1.247
H -0.663 -2.505 -1.270
H -2.427 -3.559 0.090
H -2.574 -3.078 2.517
H -0.937 -1.544 3.561
H 0.833 -0.505 2.205